Distorted molecules, calculated forces (nN, ±0.014) and positions (pm). Atoms in the order of the SMILES, hydrogens last

**CC#CC/C(=N\C)N(C)C**

Energy above the relaxed shape: 675 zJ

C1: force (-7.247, 0.428, 4.160); at (242.4, 96.9, 288.0)
C2: force (-7.736, -4.557, -6.734); at (144.1, 13.9, 215.5)
C3: force (8.159, 4.752, 4.382); at (52.6, -48.0, 146.5)
C4: force (3.627, 4.931, -0.078); at (-32.4, -129.1, 53.5)
C5: force (-8.485, 1.231, 17.255); at (-56.2, -63.1, -81.8)
N6: force (12.511, -3.146, -19.300); at (21.9, -76.0, -163.7)
C7: force (4.776, 6.109, 2.929); at (125.1, -179.5, -179.8)
N8: force (-2.846, 3.669, -3.086); at (-162.4, 22.1, -83.2)
C9: force (-1.440, -7.053, 7.502); at (-193.8, 114.8, 19.7)
C10: force (-4.379, 8.815, 9.315); at (-181.2, 89.7, -210.3)
H11: force (4.922, -0.011, -2.237); at (332.0, 89.7, 242.6)
H12: force (0.623, 2.299, -1.500); at (244.5, 43.1, 388.9)
H13: force (1.448, -3.393, 0.309); at (203.6, 207.3, 293.0)
H14: force (1.944, -4.174, -0.599); at (11.8, -219.6, 40.1)
H15: force (-6.918, -1.641, 3.478); at (-116.1, -139.6, 103.9)
H16: force (-1.529, -1.592, -2.478); at (201.9, -145.6, -95.7)
H17: force (-2.868, -0.312, 2.191); at (189.4, -172.6, -275.8)
H18: force (-0.970, -2.449, -0.223); at (95.1, -275.2, -149.9)
H19: force (-0.291, -1.277, -0.597); at (-297.3, 149.9, 23.1)
H20: force (-1.201, 4.381, -3.593); at (-173.5, 44.8, 122.3)
H21: force (3.467, 3.000, -0.064); at (-141.8, 203.2, 24.5)
H22: force (1.582, -1.623, 0.404); at (-280.9, 144.7, -212.6)
H23: force (2.715, 1.847, -0.234); at (-112.5, 164.5, -233.1)
H24: force (0.140, -10.236, -11.206); at (-179.8, 23.0, -273.4)

Bond to hydrogen, length, relaxed length, force on H away from its neighbour:
C1–H11 100.7 108.9 5.389
C1–H12 114.4 108.8 -2.393
C1–H13 117.1 108.8 -3.665
C4–H14 101.6 108.9 4.643
C4–H15 98.3 108.9 7.852
C7–H16 118.8 109.3 -3.196
C7–H17 115.8 108.6 -3.429
C7–H18 104.7 109.3 2.454
C9–H19 109.3 108.9 -0.153
C9–H20 125.9 108.5 -5.560
C9–H21 102.7 109.6 4.336
C10–H22 113.9 108.9 -2.177
C10–H23 104.1 109.5 3.170
C10–H24 91.8 108.5 15.137

**C/N=C\C=C\F**

Energy above the relaxed shape: 19 zJ

C1: force (-3.046, -1.273, -1.009); at (-123.8, 35.8, -148.2)
N2: force (0.672, -0.440, 0.926); at (17.9, 50.9, -153.7)
C3: force (1.087, 0.850, -0.455); at (80.8, 21.7, -46.2)
C4: force (-0.235, 0.120, -0.698); at (29.3, -23.1, 81.9)
C5: force (2.297, 0.261, -0.745); at (111.6, -46.1, 182.5)
F6: force (-0.942, -0.502, 1.601); at (72.3, -89.9, 299.3)
H7: force (0.196, 0.573, 0.699); at (-173.0, 98.3, -75.0)
H8: force (1.036, 0.799, -0.127); at (-161.8, -67.4, -127.6)
H9: force (0.502, -0.009, -0.031); at (-170.4, 63.3, -243.2)
H10: force (0.152, -0.211, -0.079); at (188.2, 38.5, -48.7)
H11: force (-1.234, -0.247, 0.187); at (-74.7, -37.8, 95.6)
H12: force (-0.485, 0.076, -0.269); at (220.0, -34.4, 179.4)

Bond to hydrogen, length, relaxed length, force on H away from its neighbour:
C1–H7 108.1 109.1 0.715
C1–H8 111.9 109.1 -1.112
C1–H9 109.3 108.6 -0.189
C3–H10 108.7 108.8 0.119
C4–H11 105.9 108.0 1.270
C5–H12 109.1 108.1 -0.466

**C[S@@](=O)C#CCc1cccs1**

Energy above the relaxed shape: 658 zJ

C1: force (-10.604, -3.294, 9.728); at (350.1, -103.0, 29.1)
S2: force (6.719, -3.393, 7.249); at (247.1, -260.7, 13.9)
O3: force (-1.924, 2.121, -6.210); at (286.9, -330.1, 157.9)
C4: force (-10.095, 4.559, 1.574); at (98.5, -197.3, 33.3)
C5: force (13.683, -4.408, -2.068); at (-18.6, -150.7, 52.1)
C6: force (-11.300, 0.036, -4.243); at (-134.6, -82.3, 62.1)
C7: force (1.602, -3.060, 1.544); at (-157.1, 57.8, -2.9)
C8: force (2.685, -1.188, 2.085); at (-256.7, 99.3, -93.1)
C9: force (-4.934, 4.769, -5.579); at (-225.3, 235.0, -113.2)
C10: force (-4.927, 6.504, -6.034); at (-116.4, 288.0, -45.7)
S11: force (2.761, -9.133, 5.336); at (-41.5, 183.3, 38.6)
H12: force (1.445, -1.434, -1.333); at (315.8, -56.6, 126.2)
H13: force (-3.851, 6.879, -8.645); at (310.0, -50.9, -39.1)
H14: force (11.149, -2.789, -0.998); at (441.2, -124.3, 16.4)
H15: force (2.964, 2.663, 3.426); at (-215.4, -151.9, -13.1)
H16: force (0.099, 0.584, -0.046); at (-179.8, -94.0, 161.0)
H17: force (2.234, 2.112, 1.432); at (-337.2, 33.3, -140.7)
H18: force (3.202, -1.878, 3.552); at (-294.5, 295.6, -192.7)
H19: force (-0.906, 0.348, -0.768); at (-72.2, 386.5, -46.8)

Bond to hydrogen, length, relaxed length, force on H away from its neighbour:
C1–H12 113.0 108.7 -2.174
C1–H13 94.7 108.8 11.637
C1–H14 94.4 108.7 11.521
C6–H15 130.5 109.0 -5.230
C6–H16 109.4 109.2 -0.145
C8–H17 114.5 108.0 -3.384
C9–H18 121.6 107.9 -5.081
C10–H19 108.0 107.6 -0.046